Enthalpies of homolysis of O=C1CCCC1CCO (computed, gas phase, 298.15 K, ±0.02 eV):

{"bond": "C-C", "radicals_formed": "O=C1[CH]CCC1 + [CH2]CO", "enthalpy_of_homolysis_ev": 3.611}
{"bond": "C-H", "radicals_formed": "O=C1CCC[C]1CCO + [H]", "enthalpy_of_homolysis_ev": 3.758}
{"bond": "C-C", "radicals_formed": "[CH2]C1CCCC1=O + [CH2]O", "enthalpy_of_homolysis_ev": 3.825}
{"bond": "C-H", "radicals_formed": "O=C1[CH]CCC1CCO + [H]", "enthalpy_of_homolysis_ev": 3.957}
{"bond": "C-H", "radicals_formed": "O=C1CCCC1C[CH]O + [H]", "enthalpy_of_homolysis_ev": 4.011}
{"bond": "C-O", "radicals_formed": "[CH2]CC1CCCC1=O + [OH]", "enthalpy_of_homolysis_ev": 4.151}
{"bond": "C-H", "radicals_formed": "O=C1CCCC1[CH]CO + [H]", "enthalpy_of_homolysis_ev": 4.247}
{"bond": "C-H", "radicals_formed": "O=C1C[CH]CC1CCO + [H]", "enthalpy_of_homolysis_ev": 4.285}
{"bond": "C-H", "radicals_formed": "O=C1CC[CH]C1CCO + [H]", "enthalpy_of_homolysis_ev": 4.300}
{"bond": "O-H", "radicals_formed": "[O]CCC1CCCC1=O + [H]", "enthalpy_of_homolysis_ev": 4.589}